# Conformers of C=C/C=C(\CO)C(=O)NC(C)=O (computed, isolated molecules, atoms numbered as in the SMILES, hydrogens last, from a machine-learned potential, ±0.4 kJ/mol)

conformer	shape	ΔE (kJ/mol)
1	C1-C2-C3-C4 -177°; C3-C4-C5-O6 -136°; C4-C5-O6-H19 -68°; C3-C4-C7-O8 -154°; C4-C7-N9-C10 -176°; hydrogen bond O6-H···O8 2.16 Å	0.00
2	C1-C2-C3-C4 -178°; C3-C4-C5-O6 -115°; C4-C5-O6-H19 -177°; C3-C4-C7-O8 -17°; C4-C7-N9-C10 176°; hydrogen bond N9-H···O6 2.00 Å	0.66
3	C1-C2-C3-C4 -178°; C3-C4-C5-O6 -60°; C4-C5-O6-H19 -63°; C3-C4-C7-O8 -34°; C4-C7-N9-C10 -33°; hydrogen bond O6-H···O12 1.97 Å	6.38
4	C1-C2-C3-C4 -179°; C3-C4-C5-O6 -106°; C4-C5-O6-H19 61°; C3-C4-C7-O8 -144°; C4-C7-N9-C10 -175°	9.74
5	C1-C2-C3-C4 48°; C3-C4-C5-O6 123°; C4-C5-O6-H19 -64°; C3-C4-C7-O8 12°; C4-C7-N9-C10 -176°; hydrogen bond N9-H···O6 1.97 Å	11.24